Computed conformers of C[Si](C)(C)/C=C\CC(F)F (gas phase, atoms numbered as in the SMILES, hydrogens last, ±0.4 kJ/mol)

conformer: shape, ΔE (kJ/mol)
1: C1-Si2-C5-C6 178°; C5-C6-C7-C8 -116°; C6-C7-C8-F9 180°, 0.00
2: C1-Si2-C5-C6 -62°; C5-C6-C7-C8 120°; C6-C7-C8-F9 174°, 2.01
3: C1-Si2-C5-C6 -19°; C5-C6-C7-C8 -95°; C6-C7-C8-F9 68°, 2.23
4: C1-Si2-C5-C6 -180°; C5-C6-C7-C8 -121°; C6-C7-C8-F9 -57°, 3.48
5: C1-Si2-C5-C6 -104°; C5-C6-C7-C8 96°; C6-C7-C8-F9 -62°, 4.16